Computed geometry (gas phase, Å, at the energy minimum):

O[C@@H]1C[C@@H](N[C@H]2CCC[C@@H]3SCC[C@H]4CCO[C@@]423)[C@@H](Cl)CCN1, C17H29ClN2O2S

52
O[C@@H]1C[C@@H](N[C@H]2CCC[C@@H]3SCC[C@H]4CCO[C@@]423)[C@@H](Cl)CCN1
H 0.3624 -2.7006 0.0005
H 2.2187 -0.7863 1.4809
H 0.8861 -0.6318 -0.7453
O 0.0928 2.5112 -0.0190
C 1.8843 2.1046 -2.3251
C -3.5400 -1.3721 0.9755
N -2.8107 -2.3566 -1.2125
H -0.5868 3.3713 1.7128
C -3.6261 -2.5312 -0.0174
H -0.9081 -2.2620 -1.9157
H 0.8672 1.2271 -4.0066
H 2.6500 2.6979 -0.4176
H 0.6328 4.3124 0.8379
C -0.1052 0.6075 -2.1836
Cl -2.2792 0.1519 2.8148
H -2.1345 -2.1399 2.4105
H -1.3749 0.7058 0.4194
C -0.9462 -1.2339 0.8934
C 2.4940 0.2401 1.7353
S 3.5320 0.5335 -0.7983
H -0.9729 -3.3853 0.8804
H -4.6681 -2.6297 -0.3242
O -1.3650 -4.1929 -1.3492
H -0.6401 -0.2258 -2.6401
H 2.6838 0.2609 2.8123
H 1.7907 0.0779 -3.0547
H -3.3514 -3.4780 0.4515
H -2.8066 -1.3793 -1.4749
H -1.9366 -4.3635 -2.1028
H 0.4250 0.7452 1.8901
H -4.3415 -1.4613 1.7107
H -0.7886 1.4598 -2.1673
C 0.3442 3.3080 1.1483
C 1.4341 2.5960 1.9468
C 0.9874 1.3880 -0.0541
C -1.4378 -2.7958 -1.1227
N -1.0138 -0.1215 -0.0437
H -0.1334 -1.1237 1.6243
C -0.7037 -2.5775 0.1968
H 1.2481 2.9917 -2.3315
C 2.2283 1.7980 -0.8715
C 0.2232 0.2367 -0.7368
H 1.2587 2.6546 3.0196
H 2.4161 3.0216 1.7439
H 4.5539 -0.1414 1.2125
H 4.1499 1.5709 1.2665
H -3.7021 -0.4357 0.4388
C -2.2241 -1.2973 1.7272
H 2.7993 2.3484 -2.8669
C 1.3205 1.1633 1.4284
C 1.1403 0.9540 -2.9869
C 3.7736 0.5848 0.9895

Rotational constants (GHz): 0.331, 0.175, 0.146

O[C@@H]1C[C@@H](OC[C@@H]2CC[C@@H](Cl)[C@@H]3COCN[C@H]23)CC[C@@H](Cl)N1, C15H26Cl2N2O3

48
O[C@@H]1C[C@@H](OC[C@@H]2CC[C@@H](Cl)[C@@H]3COCN[C@H]23)CC[C@@H](Cl)N1
H 2.3061 -2.9089 0.9742
H -3.3025 -0.2221 1.5618
H -4.0593 1.3009 1.1346
H -3.3178 0.0348 -0.7872
H -2.7365 1.5976 3.1277
C -2.5877 0.6477 -0.2436
H 0.5562 -1.7125 -2.3448
H 0.9683 -4.6358 -0.1375
H -2.5575 3.4789 1.3843
C 3.8780 -0.9857 -0.0736
H -1.7544 -1.0833 -1.9469
H -0.6615 0.3016 -2.1088
C -2.1944 1.4912 2.1888
H -1.3087 0.8881 2.4025
H -3.3454 2.5900 -0.7338
O 3.5498 -0.6163 1.2560
Cl 3.7967 -4.1662 -0.3165
H 2.9808 -1.8791 -1.8028
H 4.1300 -0.0866 -0.6510
H 2.2210 0.4759 2.3074
C -0.9311 -0.5428 -1.4632
N 1.2792 -0.4913 0.7255
C 0.2644 -1.4672 -1.3158
C 2.4022 -3.0464 -0.0990
H -0.3149 -2.5748 0.4364
C -0.0498 -2.7763 -0.6012
O -1.5268 4.1122 -1.1061
C 1.1594 -3.7063 -0.6727
C 1.4826 -0.7940 -0.6862
H -0.9075 -3.2592 -1.0740
C -1.7279 2.8597 1.7197
Cl -1.0387 3.7352 3.1443
H 1.7142 0.1209 -1.2627
H -0.0782 2.0761 0.8414
O -1.3608 -0.0718 -0.1968
H 1.3577 -3.9696 -1.7153
C 2.4160 0.2132 1.2705
H 4.7572 -1.6210 -0.0108
C -1.2187 2.8001 -0.6845
N -0.7419 2.8203 0.6811
H -0.3813 2.4013 -1.2653
C -2.4739 1.9824 -0.9830
C 2.7185 -1.7059 -0.7547
H -2.5156 1.8258 -2.0616
H -0.8001 4.6683 -0.8112
C -3.0996 0.7807 1.1840
H 0.4038 -0.0089 0.8734
H 2.6506 1.1291 0.6967

Rotational constants (GHz): 0.429, 0.127, 0.114

O[C@@H]1C[C@@H](OC[C@@H]2CC[C@@H](Cl)[C@H]3COCN[C@@H]23)CC[C@@H](Cl)N1, C15H26Cl2N2O3

48
O[C@@H]1C[C@@H](OC[C@@H]2CC[C@@H](Cl)[C@H]3COCN[C@@H]23)CC[C@@H](Cl)N1
H -0.1840 -3.9638 -3.0429
H 2.0085 -0.3956 2.4814
H -1.8148 3.5347 2.1881
C 0.2277 -0.8416 -1.5735
C -0.0179 -1.0288 2.7460
C -0.6594 1.7172 1.9056
H -0.9159 1.5332 0.8572
C 1.2462 -0.6770 0.5617
Cl 0.8037 -3.2861 -5.5149
N -0.7338 -1.4883 -4.3301
N 1.3855 1.8291 3.3258
H 1.4401 -3.4330 -2.6228
O 0.1142 -0.3743 -0.2334
H -0.5187 1.0777 -2.1381
H -1.5643 0.3729 -4.3034
O -0.1640 3.6602 3.3343
C -0.1495 -2.3228 -1.6483
H 1.2601 -0.6835 -1.9108
H -0.9790 -1.5320 -5.3086
Cl -1.6624 1.1521 4.4631
H 1.3489 -1.5632 -4.0635
H 1.3727 1.7703 1.2762
H -1.2378 -2.3870 -1.6637
C 0.4293 -3.0858 -2.8429
H 1.7441 3.7071 2.5637
C -0.7266 0.0349 -2.3744
H 0.1362 -0.9146 3.8210
H 0.1823 -2.8163 -0.7345
H 0.9276 1.4047 4.1246
C 0.8092 1.2949 2.0881
C 1.0446 -0.2176 1.9959
H -2.6730 1.1608 2.3770
H -1.7396 -0.1927 -2.0390
C 0.4935 -2.2360 -4.0974
H 1.5741 3.6309 4.3391
O 0.4893 0.5910 -4.3153
C -0.6785 -0.1092 -3.8857
H -2.1583 -1.1950 2.9953
H 2.1258 -0.1768 0.1368
H 0.1181 -2.0896 2.5253
H 1.4422 -1.7560 0.5566
H 0.4920 0.6159 -5.2750
C -1.6677 0.8672 2.6734
H -0.3021 3.7374 1.2845
C -0.7716 3.2244 2.1356
C -1.4459 -0.6124 2.4121
C 1.1924 3.2517 3.3959
H -1.6435 -0.7891 1.3539

Rotational constants (GHz): 0.573, 0.096, 0.091

O[C@@H]1C[C@@H]1CCCc1nnon1, C7H11N3O2

23
O[C@@H]1C[C@@H]1CCCc1nnon1
N -0.2046 3.0175 2.5412
H -0.8635 1.4713 -1.1728
H 0.7957 -1.7731 -1.2987
C 1.5240 0.4237 0.8463
H 2.4912 0.4990 1.3430
C -0.6245 -0.2521 -2.0220
H 0.6102 -0.8674 2.3028
H -0.8416 -2.1313 0.8043
N 0.0979 2.4047 0.4233
H 0.0284 -0.0127 -2.8531
N 0.5251 1.9988 2.5516
C -1.2803 -1.5878 -2.0096
H -1.1822 -0.4267 0.6001
C -0.4226 -1.1941 0.4337
C -0.1513 -1.3084 -1.0463
H -1.1111 -2.2658 -2.8314
H -2.2754 -1.6001 -1.5885
O -1.4230 0.7980 -1.5754
H 1.6932 0.4634 -0.2287
C 0.7219 1.6084 1.2367
O -0.5095 3.3210 1.2209
C 0.8406 -0.8901 1.2365
H 1.5613 -1.6960 1.0862

Rotational constants (GHz): 1.733, 0.624, 0.509

O[C@@H]1C[C@H]1CCCc1nnon1, C7H11N3O2

23
O[C@@H]1C[C@H]1CCCc1nnon1
N 2.4731 1.7867 0.5097
N 2.0343 0.9851 -0.3521
H 0.2672 -0.4284 -1.8666
H -1.9206 -1.1825 -0.9571
N 2.4027 -0.2256 1.4607
C 1.9848 -0.2696 0.2323
C -1.0710 0.0766 0.5252
H 0.0919 2.6099 -0.0089
H -1.1128 -2.0543 0.3241
H 1.4534 -2.2972 0.2484
H -3.2846 0.3368 0.3589
C -2.3915 0.7642 0.7909
C 0.1936 -1.3033 -1.2181
O 2.7222 1.0796 1.6715
C -1.0341 -1.1730 -0.3185
H 0.0621 -2.1687 -1.8689
H -1.6096 1.3812 -1.1834
H -0.3695 0.1379 1.3464
H -2.5148 1.2400 1.7514
H 2.2941 -1.7620 -1.1986
O -0.7970 2.5624 0.3517
C -1.3947 1.3927 -0.1200
C 1.5206 -1.4887 -0.4790

Rotational constants (GHz): 1.294, 0.818, 0.597

O[C@@H]1C[C@@H]2[C@H](C(F)(F)F)[C@@H](O)O[C@]2(Br)[C@@H](OC(F)(F)F)S1, C9H9BrF6O4S

30
O[C@@H]1C[C@@H]2[C@H](C(F)(F)F)[C@@H](O)O[C@]2(Br)[C@@H](OC(F)(F)F)S1
H -1.4677 1.3641 -2.0569
F -2.2967 3.6581 -0.0386
C -0.2943 0.5641 0.5683
Br 2.3996 1.4490 0.0440
C 0.8510 0.2638 -0.4082
O -0.0559 2.8517 -2.0948
H -2.1036 -0.2910 1.3464
C -0.7520 1.8983 -0.0375
F 4.1362 -1.4894 -0.0019
O 2.0539 -1.4139 0.7859
F -2.2866 2.3525 1.6764
H -1.9621 -0.4567 -0.3987
C 3.2082 -2.1071 0.7275
C -1.4040 -0.4984 0.5355
O 0.3648 0.5977 -1.6554
C -0.8985 -1.9107 0.6921
H -0.2663 -2.0144 1.5764
F -3.1230 1.6838 -0.1943
O -2.0128 -2.7583 0.7493
S 0.1092 -2.3724 -0.7664
F 3.0503 -3.3209 0.1984
C 1.4055 -1.1618 -0.4638
H 0.0845 0.6870 1.5803
H 2.1107 -1.2184 -1.2917
C -0.5632 1.6899 -1.5425
C -2.1249 2.3934 0.3482
H -0.0607 2.6846 0.2630
H -1.7126 -3.6488 0.9486
H -0.0446 2.7639 -3.0506
F 3.6557 -2.2397 1.9607

Rotational constants (GHz): 0.360, 0.179, 0.141